# Proton affinities, calculated (isolated molecules, 298.15 K, ±0.02 eV)

## CC(C=O)NC(=O)c1ccccc1

ion formed	atom	proton affinity (eV)
CC(C=O)NC(=[OH+])c1ccccc1	O	9.319

## CC(CO)NC(=O)c1ccccc1

ion formed	atom	proton affinity (eV)
CC(CO)NC(=[OH+])c1ccccc1	O	9.808

## CC(Cc1ccccc1)NC(=O)c1ccccc1

ion formed	atom	proton affinity (eV)
CC(Cc1ccccc1)NC(=[OH+])c1ccccc1	O	9.656

## CC(F)NC(=O)c1ccccc1

ion formed	atom	proton affinity (eV)
CC(F)NC(=[OH+])c1ccccc1	O	9.195

## CC(N)NC(=O)c1ccccc1

ion formed	atom	proton affinity (eV)
CC(N)NC(=[OH+])c1ccccc1	O	9.806
CC([NH3+])NC(=O)c1ccccc1	N	9.799

## CC(NC(=O)c1ccccc1)C(N)=O

ion formed	atom	proton affinity (eV)
CC(NC(=[OH+])c1ccccc1)C(N)=O	O	9.709